Enthalpies of isomers, calculated (gas phase, 298.15 K)

**C5H3N3O (±0.4 kcal/mol)**

isomer	enthalpy above the lowest of these (kcal/mol)
c1nc2cnncc2o1	0.0
c1cnc2nonc2c1	29.5

**C5H8S2 (±0.17 kcal/mol)**

isomer	enthalpy above the lowest of these (kcal/mol)
C1C[C@H]2SC[C@H]2S1	0.0
C1C[C@H]2SC[C@@H]2S1	17.2

**C8H10O3 (±0.2 kcal/mol)**

isomer	enthalpy above the lowest of these (kcal/mol)
C=C(/C=C/C(=O)OC)C(C)=O	0.0
C=C(/C=C\C(=O)OC)C(C)=O	3.0

**C11H11F3O2S (±0.3 kcal/mol)**

isomer	enthalpy above the lowest of these (kcal/mol)
C[S@](=O)C/C(O)=C/c1ccc(C(F)(F)F)cc1	0.0
C[S@](=O)C/C(O)=C\c1ccc(C(F)(F)F)cc1	2.5

**C9H14O2 (±0.5 kcal/mol)**

isomer	enthalpy above the lowest of these (kcal/mol)
CC[C@H]1CCC=C1CC(=O)O	0.0
CC[C@H]1CCC=C1C(=O)OC	9.6
CC(=O)[C@H]1CCC=C1CCO	18.8
CC(C)(C)C1=C[C@H](C(=O)O)C1	19.7
CC(C)[C@H]1C=C(CC(=O)O)C1	22.1
COC1=CCC[C@H]1CC(C)=O	24.6
CO[C@H]1CCC=C1CC(C)=O	27.5
CC(=O)O[C@H]1C=C(C(C)C)C1	27.8
OCC[C@H]1CCC=C1[C@@H]1CO1	48.0
CC(=O)OC1=C[C@H]1C(C)(C)C	56.3
COC(=O)C1=C[C@H]1C(C)(C)C	56.6
COCC1=CCC[C@H]1[C@H]1CO1	59.0

**C16H12N2 (±0.3 kcal/mol)**

isomer	enthalpy above the lowest of these (kcal/mol)
C(=N\c1ccc2ccncc2c1)/c1ccccc1	0.0
C(=N/c1ccc2ccncc2c1)/c1ccccc1	4.8

**C6H10O2S2 (±0.2 kcal/mol)**

isomer	enthalpy above the lowest of these (kcal/mol)
C=C(/C=C/[S@](C)=O)[S@](C)=O	0.0
C=C(/C=C/[S@](C)=O)[S@@](C)=O	0.2
C=C(/C=C\[S@](C)=O)[S@@](C)=O	4.1
C=C(/C=C\[S@](C)=O)[S@](C)=O	4.7

**C15H17F3O2 (±0.3 kcal/mol)**

isomer	enthalpy above the lowest of these (kcal/mol)
FC(F)(F)[C@]1(Oc2ccccc2)CCC[C@@H]2COC[C@H]21	0.0
FC(F)(F)[C@]1(Oc2ccccc2)CCC[C@@H]2COC[C@@H]21	0.0
FC(F)(F)[C@]1(Oc2ccccc2)CCC[C@H]2COC[C@H]21	0.6
FC(F)(F)[C@]1(Oc2ccccc2)CCC[C@H]2COC[C@@H]21	3.0